Bonds broken and formed, calculated (isolated molecules, 298.15 K, bond dissociation enthalpies in kJ/mol, ±2 kJ/mol)

C=NOC(=O)CC1CO1 + S (hydrogen sulfide) → O=C(S)CC1CO1 + C=NO
Broken: C-O in C=NOC(=O)CC1CO1 303, S-H in S (hydrogen sulfide) 380
Formed: C-S in O=C(S)CC1CO1 312, O-H in C=NO 351
ΔH = 683 - 663 = 20 kJ/mol

C=NOC(=O)CCC#N + [H][H] (hydrogen) → C=NO + N#CCCC=O
Broken: O-C in C=NOC(=O)CCC#N 305, H-H in [H][H] (hydrogen) 435
Formed: O-H in C=NO 351, C-H in N#CCCC=O 378
ΔH = 740 - 729 = 11 kJ/mol

C=NOC(=O)CCN + N (ammonia) → C=NN + NCCC(=O)O
Broken: N-O in C=NOC(=O)CCN 210, N-H in N (ammonia) 449
Formed: N-N in C=NN 256, O-H in NCCC(=O)O 462
ΔH = 659 - 718 = -59 kJ/mol